Distorted molecules, calculated positions (Å) and forces (kJ/mol/Å, ±0.9). Atoms in the order of the SMILES, hydrogens last

N=C(Cc1ccc(C(F)(F)F)cc1)OCB(O)O

Energy above the relaxed shape: 322.5 kJ/mol

atom x y z Fx Fy Fz
N1 2.222 -1.891 0.796 -282.5 191.5 -368.2
C2 1.316 -1.520 -0.171 990.6 145.3 290.7
C3 0.020 -1.935 -0.304 -361.4 -314.2 42.9
C4 -0.926 -0.991 0.293 69.3 201.5 -206.8
C5 -1.094 0.226 -0.328 -73.3 374.7 -222.5
C6 -2.008 1.247 0.192 289.5 -305.5 -175.6
C7 -2.658 0.931 1.321 -292.4 111.0 245.5
C8 -3.703 1.940 1.881 347.9 -297.3 165.0
F9 -3.370 3.114 1.503 -37.8 255.4 -64.0
F10 -4.904 1.615 1.555 -181.5 14.5 -34.8
F11 -3.597 1.905 3.263 -59.2 23.9 -86.9
C12 -2.543 -0.239 2.002 339.4 -287.8 -220.8
C13 -1.574 -1.206 1.416 -382.9 114.7 373.3
O14 1.864 -0.534 -1.204 -460.0 -359.3 216.4
C15 3.116 -0.064 -1.017 362.4 -159.0 384.8
B16 3.404 0.806 -2.240 118.2 169.0 -120.6
O17 2.478 0.886 -3.252 71.9 5.9 30.3
O18 4.566 1.574 -2.331 -121.7 -362.1 483.5
H19 1.808 -2.517 1.485 -31.7 -1.3 -36.5
H20 -0.205 -2.017 -1.336 -38.8 -46.3 -105.5
H21 -0.137 -2.946 0.240 46.0 139.8 -114.7
H22 -0.543 0.468 -1.333 -100.5 -52.9 204.2
H23 -2.196 2.176 -0.249 14.6 95.0 -86.7
H24 -3.034 -0.526 2.886 -63.8 6.3 80.5
H25 -1.495 -2.155 1.860 11.9 -100.1 81.2
H26 3.208 0.487 0.046 -1.6 -98.8 -223.7
H27 3.892 -1.040 -0.885 -160.7 255.0 -39.3
H28 1.766 0.288 -3.031 -29.4 -9.9 -4.7
H29 4.562 2.008 -3.092 17.1 290.7 -486.8

CC(=O)OCNC(=O)Cc1ccc([N+](=O)[O-])cc1

Energy above the relaxed shape: 52.6 kJ/mol

atom x y z Fx Fy Fz
C1 0.581 0.856 2.659 -111.7 315.9 74.9
C2 -0.574 -0.028 2.305 -20.5 22.7 0.5
O3 -1.691 0.352 2.046 2.2 -6.2 -0.6
O4 -0.212 -1.323 2.266 6.9 1.8 3.0
C5 -1.255 -2.221 1.834 -1.8 -0.4 -2.7
N6 -1.632 -1.978 0.482 0.7 -2.4 4.2
C7 -0.833 -2.421 -0.541 -1.4 1.2 -2.7
O8 -0.026 -3.316 -0.413 2.2 -1.2 0.8
C9 -0.993 -1.638 -1.833 1.0 -1.4 0.1
C10 -0.217 -0.354 -1.678 -0.6 1.1 -0.1
C11 1.178 -0.394 -1.624 1.7 -0.7 0.3
C12 1.912 0.760 -1.395 0.1 2.8 0.9
C13 1.228 1.954 -1.213 -0.7 -1.0 -1.1
N14 1.995 3.178 -0.953 0.2 -2.7 -0.1
O15 1.370 4.214 -0.787 -0.9 2.4 0.0
O16 3.213 3.084 -0.912 0.5 0.0 0.2
C17 -0.154 2.030 -1.261 1.0 -3.2 0.0
C18 -0.871 0.863 -1.496 0.5 1.5 0.1
H19 1.135 0.441 3.496 -4.2 14.5 5.9
H20 0.147 2.050 2.933 132.2 -366.1 -84.7
H21 1.253 0.899 1.802 -4.0 16.4 1.6
H22 -0.821 -3.209 1.917 0.2 0.8 -0.1
H23 -2.115 -2.097 2.483 -0.2 0.6 0.4
H24 -2.142 -1.122 0.337 -1.0 2.1 -0.6
H25 -0.590 -2.247 -2.639 -0.5 0.3 0.2
H26 -2.043 -1.426 -2.032 -0.9 -0.1 -0.1
H27 1.687 -1.341 -1.744 -0.2 -0.2 -0.5
H28 2.989 0.749 -1.349 0.0 -0.5 -0.1
H29 -0.644 2.978 -1.112 -0.8 1.6 0.3
H30 -1.952 0.905 -1.531 -0.4 0.2 0.0

N#CC[C@@H](NF)C(=O)O

Energy above the relaxed shape: 151.0 kJ/mol

atom x y z Fx Fy Fz
N1 -0.033 1.942 -2.988 -257.9 -403.9 711.3
C2 -0.415 1.361 -1.928 342.3 564.1 -922.8
C3 -0.827 0.770 -0.751 -128.6 -172.2 321.5
C4 0.245 -0.167 -0.160 -237.8 -296.6 -306.4
N5 1.391 0.532 0.137 155.8 30.8 230.6
F6 1.080 1.128 1.463 28.6 -7.4 -78.5
C7 -0.340 -1.188 0.853 -400.3 344.4 151.2
O8 -1.542 -1.198 1.225 298.0 -49.7 -175.7
O9 0.590 -1.768 1.532 318.0 97.3 -221.8
H10 -1.163 1.431 0.063 50.6 40.5 -44.5
H11 -1.749 0.230 -0.922 -12.5 -52.5 -22.5
H12 0.573 -0.903 -0.994 -26.3 121.7 74.7
H13 2.046 -0.188 0.454 37.9 43.3 -2.4
H14 0.186 -2.339 2.095 -167.9 -259.6 285.3

CN(/C=C\CCO)C[C@@H]1CO1

Energy above the relaxed shape: 33.6 kJ/mol

atom x y z Fx Fy Fz
C1 -1.139 1.570 1.043 -107.1 -46.1 109.3
N2 -0.319 0.418 0.636 -45.2 136.9 -133.2
C3 0.006 -0.405 1.706 -25.7 -36.7 198.6
C4 -0.028 -1.741 1.746 10.4 -36.0 -153.0
C5 -0.314 -2.746 0.621 102.3 -101.5 130.3
C6 -0.474 -2.252 -0.792 25.3 -48.7 -4.8
O7 -1.585 -1.444 -0.998 -67.8 -36.1 -41.7
C8 0.873 0.911 -0.062 17.6 84.3 62.0
C9 0.578 1.477 -1.412 -145.9 -100.2 -82.8
C10 1.454 2.426 -2.061 69.6 54.2 100.4
O11 0.203 2.844 -1.491 30.8 48.0 18.7
H12 -0.628 2.163 1.808 26.3 20.2 -17.0
H13 -1.428 2.206 0.204 25.8 -22.8 4.8
H14 -2.073 1.229 1.565 72.0 1.7 -68.4
H15 0.171 0.105 2.679 14.2 -14.4 -51.6
H16 0.260 -2.204 2.665 1.1 -9.7 52.4
H17 0.532 -3.546 0.659 -118.3 129.7 -16.7
H18 -1.215 -3.310 0.913 14.6 18.2 -11.2
H19 0.431 -1.742 -1.104 36.5 9.3 -16.2
H20 -0.597 -3.131 -1.417 3.4 -3.4 -20.7
H21 -1.394 -0.656 -0.495 7.6 76.5 41.6
H22 1.495 0.065 -0.190 81.6 -80.0 -16.3
H23 1.444 1.667 0.561 -54.0 -53.4 -53.4
H24 -0.087 0.858 -2.072 78.2 28.7 72.8
H25 2.357 2.749 -1.519 -53.4 -5.2 -22.3
H26 1.505 2.519 -3.114 0.1 -13.5 -81.5

CCC(=O)C[Si](C)(C)C

Energy above the relaxed shape: 24.0 kJ/mol

atom x y z Fx Fy Fz
C1 -2.627 -1.955 -1.171 -109.5 134.9 -8.2
C2 -2.082 -0.542 -1.000 -2.3 10.6 -10.3
C3 -1.463 -0.309 0.379 -97.0 -94.8 -56.1
O4 -1.589 -1.173 1.237 40.4 76.9 -13.4
C5 -0.737 0.965 0.531 59.6 -7.9 134.4
Si6 1.129 0.623 0.426 43.9 17.8 42.5
C7 1.976 2.294 0.437 7.0 8.1 143.4
C8 1.522 -0.276 -1.157 -37.1 15.8 -19.8
C9 1.702 -0.415 1.906 -255.9 81.4 15.0
H10 -1.866 -2.660 -1.065 118.1 -111.2 25.2
H11 -3.076 -2.082 -2.143 -7.6 4.3 -39.3
H12 -3.400 -2.164 -0.441 1.3 -2.1 20.3
H13 -1.345 -0.303 -1.775 11.2 -11.4 13.9
H14 -2.849 0.233 -1.155 0.0 -25.8 19.1
H15 -1.013 1.702 -0.210 -13.2 15.9 -10.1
H16 -0.865 1.346 1.568 -6.2 -6.0 -62.0
H17 1.680 2.902 -0.393 -12.9 37.4 -48.7
H18 3.063 2.175 0.422 -5.2 -0.4 -11.7
H19 1.749 2.864 1.385 9.2 -55.3 -89.3
H20 1.042 -1.246 -1.201 -2.3 -29.6 11.1
H21 1.175 0.261 -2.040 0.2 17.2 2.6
H22 2.586 -0.413 -1.270 38.8 -10.6 1.6
H23 1.567 0.144 2.866 -2.0 -53.8 -73.3
H24 1.058 -1.321 1.893 48.4 43.6 31.5
H25 2.706 -0.669 1.811 172.8 -54.9 -18.5

C=CCC(O)(O)CC

Energy above the relaxed shape: 36.5 kJ/mol

atom x y z Fx Fy Fz
C1 -0.208 2.370 -2.044 -165.0 236.2 -239.9
C2 0.563 1.889 -1.136 137.1 -68.8 282.7
C3 0.788 0.443 -0.890 19.0 -142.6 -111.5
C4 0.030 -0.150 0.300 -80.7 302.2 53.8
O5 -1.364 0.088 0.195 6.5 113.3 -64.7
O6 0.529 0.623 1.414 2.1 -50.7 -6.6
C7 0.183 -1.582 0.462 155.8 -225.1 -13.8
C8 -0.497 -2.194 1.660 53.5 85.8 147.3
H9 -0.673 1.763 -2.797 -19.4 -29.8 -15.8
H10 -0.362 3.468 -2.163 12.7 -98.6 20.4
H11 0.993 2.563 -0.400 9.9 -6.9 -11.0
H12 1.866 0.242 -0.744 -49.3 2.5 -7.1
H13 0.430 -0.138 -1.782 45.6 45.0 61.5
H14 -1.460 1.019 -0.129 5.8 -109.4 43.4
H15 0.050 0.379 2.216 0.5 -6.2 -35.2
H16 -0.134 -2.119 -0.434 -24.7 30.2 -8.3
H17 1.264 -1.792 0.507 -19.1 8.4 13.6
H18 -0.335 -3.266 1.675 -3.9 -6.6 7.3
H19 -0.066 -1.760 2.638 -68.5 -69.0 -134.5
H20 -1.557 -1.976 1.615 -17.8 -9.9 18.4

N[C@@](O)(CC=O)c1ccncc1

Energy above the relaxed shape: 29.0 kJ/mol

atom x y z Fx Fy Fz
N1 1.384 1.169 -0.793 -13.3 -20.1 46.9
C2 0.683 0.421 0.268 33.9 147.9 5.1
O3 1.533 -0.129 1.224 -17.2 -186.3 -13.9
C4 -0.243 1.439 0.991 -86.6 -121.2 -98.1
C5 0.413 2.532 1.725 -213.9 -37.2 -54.1
O6 1.578 2.634 1.844 315.6 53.5 54.7
C7 -0.104 -0.721 -0.335 -27.4 198.9 -65.4
C8 -0.814 -0.474 -1.496 -102.3 -62.7 -173.0
C9 -1.612 -1.506 -2.069 68.5 55.1 109.0
N10 -1.748 -2.706 -1.490 21.1 32.1 6.5
C11 -1.069 -2.878 -0.347 -4.6 -11.3 -27.7
C12 -0.257 -1.931 0.258 62.5 -114.0 117.8
H13 1.974 0.505 -1.275 19.1 9.1 -13.2
H14 1.983 1.894 -0.379 -36.0 -54.4 -16.7
H15 2.027 0.546 1.639 67.4 120.6 50.5
H16 -0.836 0.879 1.720 -16.5 6.3 -0.7
H17 -0.942 1.873 0.263 3.8 -6.8 22.6
H18 -0.277 3.253 2.151 -29.1 49.0 34.6
H19 -0.755 0.461 -2.057 14.1 -19.1 45.4
H20 -2.162 -1.351 -2.987 6.1 7.3 -1.4
H21 -1.150 -3.849 0.092 -12.7 -43.3 23.8
H22 0.321 -2.148 1.171 -52.6 -3.2 -52.8